Computed proton affinities (isolated molecules, 298.15 K, ±0.6 kcal/mol):

N#Cc1cc2ccc(S)cc2o1:

ion formed	atom	proton affinity (kcal/mol)
[NH+]#Cc1cc2ccc(S)cc2o1	N	193.0
N#Cc1cc2ccc([SH2+])cc2o1	S	183.5

N#Cc1ccc2cc(C#N)oc2c1:

ion formed	atom	proton affinity (kcal/mol)
N#Cc1cc2ccc(C#[NH+])cc2o1	N	190.9
N#Cc1ccc2cc(C#[NH+])oc2c1	N	184.0

N#Cc1ccc2cc(C(=O)O)oc2c1:

ion formed	atom	proton affinity (kcal/mol)
[NH+]#Cc1ccc2cc(C(=O)O)oc2c1	N	194.6
N#Cc1ccc2cc(C(O)=[OH+])oc2c1	O	193.8

N#Cc1ccc2cc(C(F)(F)F)oc2c1:

ion formed	atom	proton affinity (kcal/mol)
[NH+]#Cc1ccc2cc(C(F)(F)F)oc2c1	N	192.7